**Conformers (computed, gas phase, atoms numbered as in the SMILES, hydrogens last, from a machine-learned potential, ±0.004 eV)**

C=Cc1cccc(CN)c1:

conformer: shape | relative energy (eV)
1: C1-C2-C3-C4 -177°; C6-C7-C8-N9 -140°; C7-C8-N9-H19 66° | 0.000
2: C1-C2-C3-C4 -1°; C6-C7-C8-N9 136°; C7-C8-N9-H19 177° | 0.000
3: C1-C2-C3-C4 176°; C6-C7-C8-N9 85°; C7-C8-N9-H19 -59° | 0.001
4: C1-C2-C3-C4 -8°; C6-C7-C8-N9 88°; C7-C8-N9-H19 58° | 0.002
5: C1-C2-C3-C4 -7°; C6-C7-C8-N9 43°; C7-C8-N9-H19 -178° | 0.004

O=C(O)c1cc([N+](=O)[O-])ncn1:

1: O1-C2-O3-H13 -180°; O1-C2-C4-C5 0°; C5-C6-N7-O8 179°; hydrogen bond O3-H···N12 2.03 Å | 0.000
2: O1-C2-O3-H13 0°; O1-C2-C4-C5 0°; C5-C6-N7-O8 1° | 0.086

15
O=C(O)c1cc([N+](=O)[O-])ncn1 conformer 1, 0.000 eV
O 3.01 0.68 0.11
C 2.14 0.86 -0.70
O 2.32 1.47 -1.86
C 0.72 0.40 -0.46
C 0.38 -0.26 0.72
C -0.95 -0.62 0.80
N -1.43 -1.33 2.02
O -2.60 -1.63 2.07
O -0.58 -1.56 2.87
N -1.85 -0.39 -0.12
C -1.41 0.25 -1.21
N -0.16 0.66 -1.42
H 1.46 1.49 -2.32
H 1.11 -0.47 1.49
H -2.14 0.46 -1.98

15
O=C(O)c1cc([N+](=O)[O-])ncn1 conformer 2, 0.086 eV
O 2.36 -1.74 0.14
C 1.80 -1.04 0.95
O 2.18 -0.91 2.22
C 0.58 -0.24 0.61
C 0.10 -0.30 -0.69
C -1.02 0.47 -0.92
N -1.62 0.48 -2.29
O -1.06 -0.22 -3.12
O -2.60 1.18 -2.47
N -1.63 1.21 -0.02
C -1.07 1.19 1.19
N 0.01 0.50 1.56
H 2.96 -1.47 2.33
H 0.57 -0.90 -1.45
H -1.55 1.79 1.95